# Bonds broken and formed (calculated, gas phase, 298.15 K, bond dissociation enthalpies in kcal/mol, from a machine-learned potential, ±0.5 kcal/mol)

CC(CCBr)c1ccccc1 + O -> CC(CCO)c1ccccc1 + Br
Broken: C-Br in CC(CCBr)c1ccccc1 72.3, O-H in O 118.6
Formed: C-O in CC(CCO)c1ccccc1 94.6, Br-H in Br 87.2
ΔH = 190.9 - 181.8 = 9.1 kcal/mol